Geometry and vibrations of CS[C@@]12CCCCC[C@H]1[C@H](C(N)=O)CN2, C11H20N2OS, calculated (gas phase, Å, at the energy minimum):

35
CS[C@@]12CCCCC[C@H]1[C@H](C(N)=O)CN2 C11H20N2OS
C 0.790 2.664 2.100
S -0.242 1.995 0.785
C 0.517 0.337 0.602
C 0.426 -0.506 1.868
C -0.970 -0.785 2.405
C -1.934 -1.472 1.436
C -2.518 -0.536 0.377
C -1.627 -0.237 -0.839
C -0.121 -0.350 -0.626
C 0.689 0.182 -1.823
C 1.097 -0.940 -2.752
N 0.899 -0.711 -4.075
O 1.610 -1.967 -2.343
C 1.949 0.829 -1.182
N 1.924 0.499 0.242
H 1.832 2.448 1.879
H 0.631 3.740 2.110
H 0.513 2.255 3.069
H 0.915 -1.460 1.639
H 1.027 -0.029 2.645
H -0.854 -1.412 3.292
H -1.424 0.151 2.741
H -2.764 -1.872 2.023
H -1.450 -2.335 0.969
H -3.457 -0.955 0.011
H -2.772 0.403 0.871
H -1.863 0.764 -1.207
H -1.880 -0.926 -1.650
H 0.147 -1.404 -0.516
H 0.115 0.935 -2.365
H 1.188 -1.411 -4.733
H 0.459 0.126 -4.404
H 2.875 0.472 -1.626
H 1.898 1.909 -1.298
H 2.375 -0.401 0.375

Vibrational wavenumbers, cm⁻¹: 25, 30, 72, 91, 127, 153, 160, 163, 179, 199, 239, 250, 270, 298, 336, 361, 396, 416, 436, 489, 534, 560, 598, 621, 643, 706, 744, 767, 779, 792, 810, 841, 877, 904, 922, 947, 975, 986, 990, 1016, 1032, 1059, 1070, 1082, 1090, 1097, 1121, 1131, 1161, 1186, 1217, 1233, 1246, 1263, 1278, 1291, 1309, 1314, 1328, 1343, 1365, 1375, 1384, 1387, 1392, 1400, 1407, 1436, 1470, 1473, 1483, 1488, 1493, 1495, 1498, 1502, 1509, 1626, 1755, 3003, 3018, 3021, 3027, 3036, 3040, 3044, 3054, 3060, 3069, 3070, 3073, 3075, 3085, 3125, 3135, 3150, 3491, 3611, 3756
Zero-point energy: 810 kJ/mol
Entropy at 298.15 K (vibrations below 60 cm^-1 counted as 60): 521.6 J/(mol K)
Rotational constants (GHz): 0.775, 0.441, 0.360